Proton affinities (calculated, isolated molecules, 298.15 K, ±0.5 kcal/mol)

**CSCC=CC(=O)CBr**

ion formed,atom,proton affinity (kcal/mol)
CSCC=CC(=[OH+])CBr,O,205.6
C[SH+]CC=CC(=O)CBr,S,204.8

**O=C(O)c1ccnc(Br)c1**

ion formed,atom,proton affinity (kcal/mol)
O=C(O)c1cc[nH+]c(Br)c1,N,212.9
OC(=[OH+])c1ccnc(Br)c1,O,184.7

**ON1CCOC(Cl)C1**

ion formed,atom,proton affinity (kcal/mol)
O[NH+]1CCOC(Cl)C1,N,210.6
[OH2+]N1CCOC(Cl)C1,O,187.5
ON1CC[OH+]C(Cl)C1,O,186.0